# Isomers (calculated, isolated molecules, 298.15 K, from a machine-learned potential, ±0.011 eV)

## C17H22N2O2S

{"isomer": "C#C[C@@]12CCCN[C@@H]1Cc1c(csc1NC(C)=O)[C@H]2OCC", "delta_h_relative_to_the_lowest_isomer_listed_ev": 0.159}
{"isomer": "C#C[C@@]12CCCN[C@@H]1Cc1c(csc1NC(C)=O)[C@@H]2OCC", "delta_h_relative_to_the_lowest_isomer_listed_ev": 0.204}
{"isomer": "C#C[C@@]12CCCN[C@H]1Cc1c(csc1NC(C)=O)[C@H]2OCC", "delta_h_relative_to_the_lowest_isomer_listed_ev": 0.097}
{"isomer": "C#C[C@@]12CCCN[C@H]1Cc1c(csc1NC(C)=O)[C@@H]2OCC", "delta_h_relative_to_the_lowest_isomer_listed_ev": 0.000}

## C9H16S2

{"isomer": "C1CC[C@@H]2CSCC[C@@H]2SC1", "delta_h_relative_to_the_lowest_isomer_listed_ev": 0.125}
{"isomer": "C1CC[C@@H]2CSCC[C@H]2SC1", "delta_h_relative_to_the_lowest_isomer_listed_ev": 0.000}